Calculated positions (Å) and forces (eV/Å, ±0.009), distorted molecules. Atoms in the order of the SMILES, hydrogens last

**Nc1ccc(/C=C\OCc2ccco2)cc1**

Energy above the relaxed shape: 1.664 eV

{"atoms": ["N", "C", "C", "C", "C", "C", "C", "O", "C", "C", "C", "C", "C", "O", "C", "C", "H", "H", "H", "H", "H", "H", "H", "H", "H", "H", "H", "H", "H"],
 "positions": [[4.578, 0.375, 2.884], [3.519, -0.104, 2.162], [3.064, -1.376, 2.235], [2.025, -1.797, 1.347], [1.449, -1.061, 0.458], [0.306, -1.685, -0.34], [-0.527, -1.114, -1.21], [-0.376, 0.211, -1.572], [-1.456, 0.701, -2.546], [-2.696, 0.854, -1.836], [-3.416, 1.969, -1.283], [-4.606, 1.44, -0.829], [-4.609, 0.129, -1.066], [-3.484, -0.217, -1.611], [1.841, 0.321, 0.387], [2.897, 0.764, 1.185], [4.545, 1.339, 3.081], [4.645, -0.096, 3.758], [3.549, -2.129, 2.965], [1.713, -2.917, 1.438], [0.079, -2.705, -0.138], [-1.263, -1.658, -1.759], [-1.461, -0.01, -3.271], [-1.03, 1.643, -2.772], [-3.034, 2.926, -1.321], [-5.357, 1.949, -0.369], [-5.26, -0.661, -0.798], [1.327, 0.926, -0.346], [3.109, 1.761, 1.14]],
 "forces": [[0.771, -0.545, 0.638], [-1.088, 1.632, -2.028], [-0.039, -2.362, 0.573], [2.451, -5.542, 4.333], [-3.499, 2.885, -3.757], [1.009, 1.074, 0.723], [0.94, 1.4, -0.303], [-1.083, -0.21, -0.773], [2.083, 0.268, 4.135], [-2.969, 2.617, 1.68], [2.532, -3.217, -2.024], [-0.085, 0.461, 0.115], [-0.742, -0.224, 0.857], [2.208, -2.136, -1.902], [0.634, -0.987, 0.179], [-1.655, -2.943, 0.163], [-0.082, 1.2, -0.09], [0.344, -0.438, 0.525], [-0.945, 1.301, -1.281], [0.559, 2.098, -0.11], [0.152, -0.668, 0.199], [-0.497, -0.349, -0.047], [-0.196, -1.652, -2.497], [0.053, 0.785, -0.843], [0.338, 1.857, 0.141], [-1.884, 1.305, 1.106], [-0.524, -0.387, 0.069], [0.238, 0.323, 0.241], [0.975, 2.454, -0.026]]}

**C#C/C=C/[C@@H](C=O)NC(C)=O**

Energy above the relaxed shape: 6.340 eV

{"atoms": ["C", "C", "C", "C", "C", "C", "O", "N", "C", "C", "O", "H", "H", "H", "H", "H", "H", "H", "H", "H"],
 "positions": [[3.457, -3.183, -0.28], [2.361, -2.728, -0.185], [1.187, -1.978, -0.297], [0.759, -0.899, -0.81], [-0.335, -0.066, -0.597], [-1.781, -1.119, -0.056], [-2.087, -1.049, 1.148], [-0.331, 0.953, 0.182], [-1.146, 2.149, 0.015], [-1.117, 3.144, 1.128], [-2.024, 2.018, -0.95], [4.404, -3.828, -0.449], [0.435, -2.563, 0.496], [1.648, -0.351, -1.452], [-0.824, 0.247, -1.606], [-1.965, -1.906, -0.696], [0.285, 0.799, 1.113], [-0.384, 3.052, 1.69], [-1.025, 4.232, 0.476], [-1.888, 3.266, 1.53]],
 "forces": [[4.248, -3.019, -0.573], [-0.539, 1.729, -1.494], [-2.793, -5.913, 5.859], [5.562, 3.958, -3.666], [-8.033, -4.048, -5.242], [3.441, 2.827, 4.668], [0.127, -0.135, -3.552], [2.75, 6.478, 7.061], [-3.085, -4.946, -2.922], [5.255, 2.722, -13.871], [3.609, 1.696, 3.789], [-2.294, 1.718, 0.632], [1.18, 1.665, -1.964], [-2.144, -1.117, 1.191], [1.019, -0.319, 1.403], [-1.286, -1.886, -1.536], [-2.098, 1.023, -2.795], [6.723, -0.834, 5.078], [0.115, -2.753, 1.898], [-11.757, 1.152, 6.038]]}

**NC(=O)[C@@H]1CCC=C[C@H]1F**

Energy above the relaxed shape: 0.288 eV

{"atoms": ["N", "C", "O", "C", "C", "C", "C", "C", "C", "F", "H", "H", "H", "H", "H", "H", "H", "H", "H", "H"],
 "positions": [[-2.531, -0.607, -1.334], [-1.549, -1.219, -0.545], [-1.644, -2.319, -0.033], [-0.299, -0.357, -0.4], [0.751, -1.056, 0.454], [2.058, -0.276, 0.448], [1.831, 1.189, 0.667], [0.629, 1.76, 0.573], [-0.607, 1.005, 0.204], [-1.308, 1.784, -0.738], [-3.405, -1.178, -1.351], [-2.502, 0.286, -1.568], [0.104, -0.172, -1.4], [0.892, -2.072, 0.094], [0.375, -1.142, 1.475], [2.73, -0.66, 1.217], [2.579, -0.417, -0.505], [2.687, 1.804, 0.915], [0.497, 2.818, 0.752], [-1.282, 0.906, 1.057]],
 "forces": [[-0.709, -7.287, 2.303], [-0.327, 1.125, -0.63], [-0.375, 0.43, -0.439], [0.115, -0.096, 0.101], [0.002, 0.022, 0.004], [0.021, -0.023, -0.011], [-0.028, 0.019, -0.001], [0.014, -0.045, 0.002], [0.0, 0.008, -0.031], [0.027, 0.016, 0.018], [1.122, 1.242, -0.213], [0.133, 4.556, -1.119], [-0.004, 0.0, -0.012], [0.01, 0.004, -0.003], [0.001, 0.0, 0.006], [0.002, -0.001, 0.004], [-0.001, 0.006, 0.005], [0.004, 0.004, 0.002], [-0.002, 0.024, 0.002], [-0.004, 0.0, 0.012]]}

**O=C(CCCO)C[C@@H](O)[N+](=O)[O-]**

Energy above the relaxed shape: 7.661 eV

{"atoms": ["O", "C", "C", "C", "C", "O", "C", "C", "O", "N", "O", "O", "H", "H", "H", "H", "H", "H", "H", "H", "H", "H", "H"],
 "positions": [[1.044, 0.042, -1.14], [0.419, -0.845, -0.575], [-1.142, -1.061, -0.906], [-1.954, -0.206, -0.497], [-1.858, 1.183, -0.804], [-1.761, 1.336, -2.158], [0.864, -1.2, 0.766], [2.275, -0.327, 1.3], [3.044, -0.007, 0.535], [1.212, 1.007, 1.57], [1.475, 2.098, 1.087], [0.269, 0.94, 2.385], [-1.02, -2.251, -0.74], [-0.999, -1.229, -2.073], [-2.964, -0.572, -0.796], [-2.137, -0.121, 0.733], [-2.692, 1.805, -0.491], [-0.746, 1.522, -0.286], [-0.815, 1.176, -2.517], [0.27, -1.372, 1.502], [1.483, -2.215, 0.61], [2.413, -0.543, 2.239], [2.752, 0.197, -0.375]],
 "forces": [[0.695, -0.626, -1.53], [-2.726, 3.686, 1.38], [14.299, -13.401, -7.64], [-12.384, 5.689, 9.211], [4.69, 2.697, 0.713], [2.211, 0.552, -3.544], [9.343, -2.863, -3.52], [-16.738, -2.093, 3.2], [11.93, 3.699, -9.649], [-0.589, 2.512, 2.494], [0.83, -0.585, -1.032], [0.585, -1.331, -0.612], [-2.03, 2.289, 0.701], [-0.916, 1.12, 1.708], [0.154, 0.43, 0.084], [0.783, -0.796, -2.537], [0.193, -0.197, 0.488], [-3.239, -0.142, -1.0], [-2.456, 0.352, 1.329], [-4.175, -0.75, 4.285], [-1.53, 1.298, 0.219], [1.668, -1.409, 4.923], [-0.596, -0.129, 0.331]]}